Conformers, computed (isolated molecules, atoms numbered as in the SMILES, hydrogens last, ±0.1 kcal/mol)

**COc1ccc(COC(=S)CBr)cc1**

conformer: shape, ΔE (kcal/mol)
- 1: C1-O2-C3-C4 179°; C5-C6-C7-O8 -57°; C6-C7-O8-C9 -79°; C7-O8-C9-S10 -8°; O8-C9-C11-Br12 -73°, 0.00
- 2: C1-O2-C3-C4 1°; C5-C6-C7-O8 -53°; C6-C7-O8-C9 -77°; C7-O8-C9-S10 -8°; O8-C9-C11-Br12 -73°, 0.09
- 3: C1-O2-C3-C4 -1°; C5-C6-C7-O8 -121°; C6-C7-O8-C9 -178°; C7-O8-C9-S10 -4°; O8-C9-C11-Br12 -72°, 0.12
- 4: C1-O2-C3-C4 -179°; C5-C6-C7-O8 90°; C6-C7-O8-C9 -177°; C7-O8-C9-S10 -2°; O8-C9-C11-Br12 -72°, 0.22
- 5: C1-O2-C3-C4 179°; C5-C6-C7-O8 -123°; C6-C7-O8-C9 -177°; C7-O8-C9-S10 -5°; O8-C9-C11-Br12 -73°, 0.25

**C#CC(=C)CO/C=C/C(F)(F)F**

- 1: C2-C3-C5-O6 -180°; C3-C5-O6-C7 -180°; C5-O6-C7-C8 0°; C7-C8-C9-F10 121°, 0.00
- 2: C2-C3-C5-O6 174°; C3-C5-O6-C7 -81°; C5-O6-C7-C8 5°; C7-C8-C9-F10 121°, 0.29
- 3: C2-C3-C5-O6 -63°; C3-C5-O6-C7 178°; C5-O6-C7-C8 0°; C7-C8-C9-F10 -122°, 0.87
- 4: C2-C3-C5-O6 177°; C3-C5-O6-C7 -79°; C5-O6-C7-C8 175°; C7-C8-C9-F10 0°, 1.11
- 5: C2-C3-C5-O6 -47°; C3-C5-O6-C7 -74°; C5-O6-C7-C8 0°; C7-C8-C9-F10 -122°, 1.22